Reaction thermochemistry, calculated (gas phase, 298.15 K, ±0.05 eV):

reaction	ΔH (eV)
FC(F)(F)Oc1c(Cl)ccc2nscc12 + nitric acid, O[N+](=O)[O-] ⇌ O=[N+]([O-])c1snc2ccc(Cl)c(OC(F)(F)F)c12 + water, O	-0.750
FC(F)(F)Oc1ccc(C(F)(F)F)c(CNc2ncns2)c1 + chlorine, ClCl ⇌ FC(F)(F)Oc1ccc(C(F)(F)F)c(CNc2nc(Cl)ns2)c1 + hydrogen chloride, Cl	-1.227
FC(F)(F)Oc1ccc(CC2CCC3CCCCOC3C2)cc1 + chlorine, ClCl ⇌ FC(F)(F)Oc1ccc(CC2CCC3CCCCOC3C2)cc1Cl + hydrogen chloride, Cl	-1.172
FC(F)(F)Oc1ccc2nonc2c1 + nitric acid, O[N+](=O)[O-] ⇌ O=[N+]([O-])c1c(OC(F)(F)F)ccc2nonc12 + water, O	-0.694
FC(F)(F)Oc1cccc(C#Cc2cn[nH]c2)c1 + methane, C ⇌ C#Cc1cccc(OC(F)(F)F)c1 + Cc1cn[nH]c1	0.410
FC(F)(F)Oc1cccc(COc2ncc(OC(F)(F)F)nn2)c1 + chlorine, ClCl ⇌ FC(F)(F)Oc1cccc(C(Cl)Oc2ncc(OC(F)(F)F)nn2)c1 + hydrogen chloride, Cl	-1.209